Relaxed molecules, calculated positions (bohr). Atoms in the order of the SMILES, hydrogens last

**CC(=O)NC[C@@H](CC=O)N(C)C**

| atom | x (bohr) | y (bohr) | z (bohr) |
| --- | --- | --- | --- |
| C1 | -0.267 | -5.267 | -5.536 |
| C2 | -1.668 | -3.041 | -4.431 |
| O3 | -3.773 | -2.434 | -5.150 |
| N4 | -0.439 | -1.763 | -2.584 |
| C5 | -1.661 | 0.251 | -1.212 |
| C6 | 0.259 | 1.574 | 0.475 |
| C7 | -1.056 | 3.617 | 2.040 |
| C8 | -1.610 | 5.998 | 0.585 |
| O9 | -0.905 | 6.407 | -1.542 |
| N10 | 1.695 | -0.279 | 1.947 |
| C11 | 3.999 | 0.779 | 2.992 |
| C12 | 0.228 | -1.529 | 3.903 |
| H13 | -0.456 | -5.212 | -7.579 |
| H14 | 1.724 | -5.289 | -5.025 |
| H15 | -1.152 | -6.998 | -4.865 |
| H16 | 1.147 | -2.464 | -1.802 |
| H17 | -3.240 | -0.479 | -0.094 |
| H18 | -2.449 | 1.603 | -2.547 |
| H19 | 1.625 | 2.504 | -0.761 |
| H20 | -2.836 | 2.940 | 2.846 |
| H21 | 0.103 | 4.187 | 3.655 |
| H22 | -2.718 | 7.433 | 1.622 |
| H23 | 5.128 | -0.736 | 3.813 |
| H24 | 3.659 | 2.185 | 4.486 |
| H25 | 5.093 | 1.673 | 1.498 |
| H26 | 1.367 | -3.026 | 4.737 |
| H27 | -1.456 | -2.386 | 3.096 |
| H28 | -0.349 | -0.247 | 5.431 |

**CC(C)(C)N(C(=O)O)c1ccncc1**

| atom | x (bohr) | y (bohr) | z (bohr) |
| --- | --- | --- | --- |
| C1 | 3.986 | 2.492 | 1.272 |
| C2 | 1.994 | 1.644 | -0.637 |
| C3 | -0.156 | 3.563 | -0.627 |
| C4 | 3.100 | 1.495 | -3.297 |
| N5 | 0.988 | -0.892 | 0.114 |
| C6 | 2.569 | -2.910 | 0.262 |
| O7 | 4.825 | -2.902 | -0.134 |
| O8 | 1.318 | -5.044 | 0.938 |
| C9 | -1.651 | -1.263 | 0.544 |
| C10 | -3.265 | -1.863 | -1.434 |
| C11 | -5.824 | -2.151 | -0.920 |
| N12 | -6.834 | -1.892 | 1.377 |
| C13 | -5.252 | -1.334 | 3.261 |
| C14 | -2.667 | -1.002 | 2.948 |
| H15 | 3.157 | 2.615 | 3.154 |
| H16 | 4.674 | 4.361 | 0.748 |
| H17 | 5.571 | 1.191 | 1.318 |
| H18 | -1.628 | 3.085 | -1.982 |
| H19 | 0.630 | 5.390 | -1.154 |
| H20 | -1.014 | 3.745 | 1.234 |
| H21 | 3.770 | 3.359 | -3.866 |
| H22 | 4.671 | 0.177 | -3.370 |
| H23 | 1.655 | 0.898 | -4.640 |
| H24 | 2.604 | -6.329 | 0.994 |
| H25 | -2.540 | -2.112 | -3.326 |
| H26 | -7.126 | -2.614 | -2.429 |
| H27 | -6.093 | -1.143 | 5.114 |
| H28 | -1.463 | -0.557 | 4.536 |